Calculated conformers (gas phase, atoms numbered as in the SMILES, hydrogens last, from a machine-learned potential, ±0.1 kcal/mol)

**CN[C@@H]1CCS[C@H]1S(C)(=O)=O**

conformer: shape | relative energy (kcal/mol)
1: C1-N2-C3-C4 -67°; S6-C7-S8-C9 -59° | 0.00
2: C1-N2-C3-C4 -172°; S6-C7-S8-C9 -57° | 0.26
3: C1-N2-C3-C4 -165°; S6-C7-S8-C9 -52° | 0.51
4: C1-N2-C3-C4 -74°; S6-C7-S8-C9 -51° | 0.85
5: C1-N2-C3-C4 64°; S6-C7-S8-C9 -60° | 1.00

**CN[C@@H]1CCS[C@@]2(S)S[C@H](F)C[C@H]12**

1: C1-N2-C3-C4 -76°; S6-C7-S8-H23 -72°; N2 on C3 axial; S8 on C7 axial; S9 on C7 equatorial; C12 on C13 equatorial | 0.00
2: C1-N2-C3-C4 -72°; S6-C7-S8-H23 86°; N2 on C3 axial; S8 on C7 axial; S9 on C7 equatorial; C12 on C13 equatorial | 0.33
3: C1-N2-C3-C4 -136°; S6-C7-S8-H23 76°; N2 on C3 axial; S8 on C7 axial; S9 on C7 equatorial; C12 on C13 equatorial | 1.11
4: C1-N2-C3-C4 -148°; S6-C7-S8-H23 -89°; N2 on C3 axial; S8 on C7 axial; S9 on C7 equatorial; C12 on C13 equatorial | 1.49
5: C1-N2-C3-C4 -64°; S6-C7-S8-H23 167° | 2.06

**CN[C@@H]1CCS[C@]2(S)S[C@@H](F)C[C@@H]12**

1: C1-N2-C3-C4 -70°; S6-C7-S8-H23 -73°; N2 on C3 equatorial; S8 on C7 axial; S9 on C7 equatorial; C12 on C13 equatorial | 0.00
2: C1-N2-C3-C4 -141°; S6-C7-S8-H23 -76°; N2 on C3 equatorial; S8 on C7 axial; S9 on C7 equatorial; C12 on C13 equatorial | 0.42
3: C1-N2-C3-C4 -148°; S6-C7-S8-H23 -73°; N2 on C3 equatorial; S8 on C7 axial; S9 on C7 equatorial; C12 on C13 equatorial | 1.50
4: C1-N2-C3-C4 -147°; S6-C7-S8-H23 59°; N2 on C3 equatorial; S8 on C7 axial; S9 on C7 equatorial; C12 on C13 equatorial | 2.43

**CN[C@@H]1CCSC[C@@H](S(=O)(=O)Nc2cocn2)C[C@@H]1OC(F)(F)F**

1: C1-N2-C3-C4 -167°; C7-C8-S9-O10 -48°; C8-S9-N12-C13 -73°; S9-N12-C13-C14 -58°; C18-C19-O20-C21 128° | 0.00
2: C1-N2-C3-C4 -165°; C7-C8-S9-O10 80°; C8-S9-N12-C13 71°; S9-N12-C13-C14 16°; C18-C19-O20-C21 105° | 0.27
3: C1-N2-C3-C4 -68°; C7-C8-S9-O10 -173°; C8-S9-N12-C13 77°; S9-N12-C13-C14 47°; C18-C19-O20-C21 163° | 0.52
4: C1-N2-C3-C4 -67°; C7-C8-S9-O10 50°; C8-S9-N12-C13 -86°; S9-N12-C13-C14 -118°; C18-C19-O20-C21 163° | 1.57
5: C1-N2-C3-C4 -67°; C7-C8-S9-O10 -169°; C8-S9-N12-C13 -58°; S9-N12-C13-C14 -53°; C18-C19-O20-C21 103° | 2.17

**CN[C@@H]1CCSC[C@@H](S(=O)(=O)Nc2cocn2)C[C@H]1OC(F)(F)F**

1: C1-N2-C3-C4 -66°; C7-C8-S9-O10 -180°; C8-S9-N12-C13 -105°; S9-N12-C13-C14 -101°; C18-C19-O20-C21 -125° | 0.00
2: C1-N2-C3-C4 63°; C7-C8-S9-O10 -43°; C8-S9-N12-C13 95°; S9-N12-C13-C14 14°; C18-C19-O20-C21 -97° | 0.73
3: C1-N2-C3-C4 -84°; C7-C8-S9-O10 -39°; C8-S9-N12-C13 -61°; S9-N12-C13-C14 -66°; C18-C19-O20-C21 -134° | 2.18
4: C1-N2-C3-C4 61°; C7-C8-S9-O10 -173°; C8-S9-N12-C13 103°; S9-N12-C13-C14 -3°; C18-C19-O20-C21 -101° | 2.69
5: C1-N2-C3-C4 -157°; C7-C8-S9-O10 -50°; C8-S9-N12-C13 65°; S9-N12-C13-C14 27°; C18-C19-O20-C21 -93° | 4.10

**CN[C@@H]1CCSC[C@H](S(=O)(=O)Nc2cocn2)C[C@@H]1OC(F)(F)F**

1: C1-N2-C3-C4 -64°; C7-C8-S9-O10 39°; C8-S9-N12-C13 -78°; S9-N12-C13-C14 -48°; C18-C19-O20-C21 161° | 0.00
2: C1-N2-C3-C4 -166°; C7-C8-S9-O10 178°; C8-S9-N12-C13 73°; S9-N12-C13-C14 52°; C18-C19-O20-C21 100° | 1.14
3: C1-N2-C3-C4 -66°; C7-C8-S9-O10 169°; C8-S9-N12-C13 -103°; S9-N12-C13-C14 10°; C18-C19-O20-C21 100° | 2.56
4: C1-N2-C3-C4 -65°; C7-C8-S9-O10 145°; C8-S9-N12-C13 65°; S9-N12-C13-C14 44°; C18-C19-O20-C21 168° | 3.60
5: C1-N2-C3-C4 -69°; C7-C8-S9-O10 65°; C8-S9-N12-C13 -60°; S9-N12-C13-C14 -38°; C18-C19-O20-C21 105° | 3.88